## Tautomers, calculated (gas phase, 298.15 K, ±0.02 eV)

tautomer A	tautomer B	ΔH (A to B) (eV)	ΔG (A to B) (eV)	B at equilibrium (%)
COC1CCCC1N=C(C)O	COC1CCCC1NC(C)=O	-0.472	-0.536	>99
C=C(O)NC1CCCC1OC	COC1CCCC1NC(C)=O	-1.076	-1.120	>99
C=C(O)OCC(O)(C#N)OC	COC(O)(C#N)COC(C)=O	-1.232	-1.223	>99
N=C(O)c1cc2ccc(C3CC3)cc2o1	NC(=O)c1cc2ccc(C3CC3)cc2o1	-0.507	-0.535	>99
C#CCOC(=O)c1ncc(N(C)C)[nH]1	C#CCOC(=O)c1nc(N(C)C)c[nH]1	-0.107	-0.117	99
C#CCOC(O)=C1N=CC(N(C)C)=N1	C#CCOC(=O)c1nc(N(C)C)c[nH]1	-0.861	-0.871	>99
C#CCOC(=O)C1N=CC(N(C)C)=N1	C#CCOC(=O)c1nc(N(C)C)c[nH]1	-0.606	-0.584	>99
C=CC1=CC(S(C)(=O)=O)=CC(=S)C1	C=Cc1cc(S)cc(S(C)(=O)=O)c1	-1.015	-1.029	>99
NCNC(O)=NCCO	NCNC(=O)NCCO	-0.628	-0.617	>99
NCN=C(O)NCCO	NCNC(=O)NCCO	-0.618	-0.605	>99